Calculated reaction energies (isolated molecules, 298.15 K, ±3 kJ/mol)

reaction: type; ΔH (kJ/mol); ΔG (kJ/mol); log10 K
C[Si](C)(C)C(NC(F)F)C(=O)O + chlorine, ClCl → C[Si](C)(CCl)C(NC(F)F)C(=O)O + hydrogen chloride, Cl: chlorination of a saturated carbon; -103.5; -101.4; 17.8
C[Si](C)(C)C(NC(F)F)C(=O)O + methane, C → CC(NC(F)F)[Si](C)(C)C + formic acid, O=CO: exchange of groups with methane; 53.7; 44.2; -7.7
C[Si](C)(C)C(NC(F)F)C(=O)O + methylamine, CN → CNC(=O)C(NC(F)F)[Si](C)(C)C + water, O: condensation of the acid with methylamine; -33.4; -30.4; 5.3
C[Si](C)(C)C(NC(F)F)C(=O)O + methanol, CO → COC(=O)C(NC(F)F)[Si](C)(C)C + water, O: esterification with methanol; -22.0; -17.0; 3.0